Proton affinities (computed, gas phase, 298.15 K, ±2 kJ/mol)

COP(=O)(OC)c1cccc(CN(C)C)c1:

ion formed: atom; proton affinity (kJ/mol)
COP(=O)(OC)c1cccc(C[NH+](C)C)c1: N; 970
COP(=[OH+])(OC)c1cccc(CN(C)C)c1: O; 920
COP(=O)([OH+]C)c1cccc(CN(C)C)c1: O; 804

COc1cccc(CCC(C)=O)c1:

COc1cccc(CCC(C)=[OH+])c1: O; 868
C[OH+]c1cccc(CCC(C)=O)c1: O; 810